Bond strengths of OB(O)NCC1CC1 (calculated, gas phase, 298.15 K, from a machine-learned potential, ±1.9 kJ/mol)

| bond | radicals formed | bond dissociation enthalpy (kJ/mol) |
| --- | --- | --- |
| B-O | hydroxyl radical ([OH]) + O[B]NCC1CC1 | 604 |
| B-N | O[B]O + [NH]CC1CC1 | 516 |
| O-H | [O]B(O)NCC1CC1 + hydrogen atom ([H]) | 489 |
| N-H | OB(O)[N]CC1CC1 + hydrogen atom ([H]) | 465 |
| C-H | OB(O)NCC1[CH]C1 + hydrogen atom ([H]) | 456 |
| C-H | OB(O)NC[C]1CC1 + hydrogen atom ([H]) | 447 |
| C-N | [NH]B(O)O + [CH2]C1CC1 | 392 |
| C-H | OB(O)N[CH]C1CC1 + hydrogen atom ([H]) | 385 |
| C-C | [CH2]NB(O)O + [CH]1CC1 | 382 |